## Proton affinity by substituent (calculated, gas phase, 298.15 K, from a machine-learned potential, ±0.5 kcal/mol)

substituent: molecule | product | proton affinity (kcal/mol)
- nitro: O=C(OC[N+](=O)[O-])C(O)O | O=[N+]([O-])COC(=[OH+])C(O)O | 185.2
- cyano: N#CCOC(=O)C(O)O | N#CCOC(=[OH+])C(O)O | 185.9
- trifluoromethyl: O=C(OCC(F)(F)F)C(O)O | OC(O)C(=[OH+])OCC(F)(F)F | 188.3
- fluoro: O=C(OCF)C(O)O | OC(O)C(=[OH+])OCF | 189.2
- bromo: O=C(OCBr)C(O)O | OC(O)C(=[OH+])OCBr | 190.7
- chloro: O=C(OCCl)C(O)O | OC(O)C(=[OH+])OCCl | 191.2
- methylsulfonyl: CS(=O)(=O)COC(=O)C(O)O | CS(=O)(=O)COC(=[OH+])C(O)O | 192.9
- mercapto: O=C(OCS)C(O)O | OC(O)C(=[OH+])OCS | 194.4
- hydroxy: O=C(OCO)C(O)O | OCOC(=[OH+])C(O)O | 195.4
- carboxy: O=C(O)COC(=O)C(O)O | O=C(O)COC(=[OH+])C(O)O | 195.8
- H: COC(=O)C(O)O | COC(=[OH+])C(O)O | 195.9
- ethynyl: C#CCOC(=O)C(O)O | C#CCOC(=[OH+])C(O)O | 196.0
- formyl: O=CCOC(=O)C(O)O | O=CCOC(=[OH+])C(O)O | 196.1
- methoxycarbonyl: COC(=O)COC(=O)C(O)O | COC(=O)COC(=[OH+])C(O)O | 198.0
- methylthio: CSCOC(=O)C(O)O | CSCOC(=[OH+])C(O)O | 198.9
- methyl: CCOC(=O)C(O)O | CCOC(=[OH+])C(O)O | 199.3
- methoxy: COCOC(=O)C(O)O | COCOC(=[OH+])C(O)O | 199.3
- acetoxy: CC(=O)OCOC(=O)C(O)O | CC(=O)OCOC(=[OH+])C(O)O | 199.5
- vinyl: C=CCOC(=O)C(O)O | C=CCOC(=[OH+])C(O)O | 199.7
- ethyl: CCCOC(=O)C(O)O | CCCOC(=[OH+])C(O)O | 199.7
- acetyl: CC(=O)COC(=O)C(O)O | CC(=O)COC(=[OH+])C(O)O | 199.8
- hydroxymethyl: O=C(OCCO)C(O)O | OCCOC(=[OH+])C(O)O | 199.8
- isopropyl: CC(C)COC(=O)C(O)O | CC(C)COC(=[OH+])C(O)O | 199.9
- tert-butyl: CC(C)(C)COC(=O)C(O)O | CC(C)(C)COC(=[OH+])C(O)O | 200.5
- cyclopropyl: O=C(OCC1CC1)C(O)O | OC(O)C(=[OH+])OCC1CC1 | 200.8
- phenyl: O=C(OCc1ccccc1)C(O)O | OC(O)C(=[OH+])OCc1ccccc1 | 201.3
- benzyl: O=C(OCCc1ccccc1)C(O)O | OC(O)C(=[OH+])OCCc1ccccc1 | 202.4